Conformers, computed (isolated molecules, atoms numbered as in the SMILES, hydrogens last, ±0.4 kJ/mol):

COc1ccnnc1:

conformer: shape | relative energy (kJ/mol)
1: C1-O2-C3-C4 0° | 0.00
2: C1-O2-C3-C4 180° | 2.16

c1ccc2c(O[C@@H]3CCCNC3)cccc2c1:

1: C4-C5-O6-C7 174°; C5-O6-C7-C8 -75°; O6 on C7 axial | 0.00
2: C4-C5-O6-C7 178°; C5-O6-C7-C8 -79°; O6 on C7 equatorial | 3.31
3: C4-C5-O6-C7 -122°; C5-O6-C7-C8 -166°; O6 on C7 equatorial | 10.19
4: C4-C5-O6-C7 81°; C5-O6-C7-C8 -161°; O6 on C7 equatorial | 11.14

COc1cnc(N(C)C)cn1:

1: C1-O2-C3-C4 -179°; N5-C6-N7-C8 26° | 0.00
2: C1-O2-C3-C4 1°; N5-C6-N7-C8 19° | 14.41

CS[C@@H]1CC[C@@H]([S@@](C)=O)C1:

1: C1-S2-C3-C4 -175°; C5-C6-S7-C8 -64° | 0.00
2: C1-S2-C3-C4 -178°; C5-C6-S7-C8 -66° | 0.00
3: C1-S2-C3-C4 -71°; C5-C6-S7-C8 -65° | 0.84
4: C1-S2-C3-C4 54°; C5-C6-S7-C8 -65° | 4.71
5: C1-S2-C3-C4 -175°; C5-C6-S7-C8 -168° | 6.20

CS[C@@H]1CC[C@@H]([S@](C)=O)C1:

1: C1-S2-C3-C4 -68°; C5-C6-S7-C8 -180° | 0.00
2: C1-S2-C3-C4 -176°; C5-C6-S7-C8 179° | 0.74
3: C1-S2-C3-C4 -174°; C5-C6-S7-C8 -172° | 3.11
4: C1-S2-C3-C4 -177°; C5-C6-S7-C8 -73° | 3.97
5: C1-S2-C3-C4 -179°; C5-C6-S7-C8 -72° | 4.80

CS[C@@H]1CC[C@H]([S@@](C)=O)C1:

1: C1-S2-C3-C4 52°; C5-C6-S7-C8 176° | 0.00
2: C1-S2-C3-C4 166°; C5-C6-S7-C8 79° | 2.54
3: C1-S2-C3-C4 -69°; C5-C6-S7-C8 -178° | 2.72
4: C1-S2-C3-C4 -176°; C5-C6-S7-C8 -179° | 3.33
5: C1-S2-C3-C4 57°; C5-C6-S7-C8 -177° | 4.35